# Acidities of CC(=O)CC(Cl)Oc1ccccc1 (calculated, isolated molecules, 298.15 K, machine-learned potential, ±2 kJ/mol)

{"ion_formed": "[CH2-]C(=O)CC(Cl)Oc1ccccc1", "atom": "C", "deprotonation_enthalpy_kj_per_mol": 1484.7}